Bond dissociation enthalpies of N#CCC1CCC=CC1CO, computed (isolated molecules, 298.15 K, ±0.5 kcal/mol)

bond  radicals formed            bond dissociation enthalpy (kcal/mol)
C-C   N#CCC1[CH]C=CCC1 + [CH2]O  71.4
C-H   N#CCC1CCC=C[C]1CO + [H]    83.6
C-C   [CH2]C#N + OCC1[CH]CCC=C1  83.7
C-H   N#CCC1C[CH]C=CC1CO + [H]   84.1
C-H   N#C[CH]C1CCC=CC1CO + [H]   93.0
C-O   [CH2]C1C=CCCC1CC#N + [OH]  95.2
C-H   N#CCC1CCC=CC1[CH]O + [H]   95.3
C-H   N#CC[C]1CCC=CC1CO + [H]    97.7
C-H   N#CCC1[CH]CC=CC1CO + [H]   99.5
O-H   N#CCC1CCC=CC1C[O] + [H]    105.7
C-H   N#CCC1CCC=[C]C1CO + [H]    109.5
C-H   N#CCC1CC[C]=CC1CO + [H]    109.6
C-C   [C]#N + [CH2]C1CCC=CC1CO   122.1